**Bond strengths, calculated (isolated molecules, 298.15 K, some bonds left out, ±0.5 kcal/mol)**

**CN(C#N)c1nnno1**

| bond | radicals formed | bond dissociation enthalpy (kcal/mol) |
| --- | --- | --- |
| C-N | C[N]c1nnno1 + [C]#N | 102.2 |
| C-N | [CH3] (methyl radical) + N#C[N]c1nnno1 | 79.5 |

**CSc1ccc2c(S)c[nH]c2c1**

| bond | radicals formed | bond dissociation enthalpy (kcal/mol) |
| --- | --- | --- |
| C-H | CSc1ccc2c(S)[c][nH]c2c1 + [H] (hydrogen atom) | 117.4 |
| C-H | CSc1c[c]c2c(S)c[nH]c2c1 + [H] (hydrogen atom) | 113.8 |
| C-H | CSc1[c]c2[nH]cc(S)c2cc1 + [H] (hydrogen atom) | 112.8 |
| C-H | CSc1[c]cc2c(S)c[nH]c2c1 + [H] (hydrogen atom) | 112.4 |
| C-S | CSc1ccc2[c]c[nH]c2c1 + [SH] (sulfanyl radical) | 95.1 |
| C-H | [CH2]Sc1ccc2c(S)c[nH]c2c1 + [H] (hydrogen atom) | 93.3 |
| C-S | C[S] + Sc1c[nH]c2c[c]ccc12 | 86.0 |
| N-H | CSc1ccc2c(c1)[N]C=C2S + [H] (hydrogen atom) | 85.0 |
| S-H | CSc1ccc2c([S])c[nH]c2c1 + [H] (hydrogen atom) | 74.3 |
| C-S | [CH3] (methyl radical) + [S]c1ccc2c(S)c[nH]c2c1 | 64.6 |

**OC(O)C(O)C[SiH3]**

| bond | radicals formed | bond dissociation enthalpy (kcal/mol) |
| --- | --- | --- |
| O-H | [O]C(C[SiH3])C(O)O + [H] (hydrogen atom) | 108.8 |
| O-H | [O]C(O)C(O)C[SiH3] + [H] (hydrogen atom) | 105.8 |
| C-O | [OH] (hydroxyl radical) + O[CH]C(O)C[SiH3] | 101.5 |
| C-H | OC(O)C(O)[CH][SiH3] + [H] (hydrogen atom) | 98.3 |
| C-H | O[C](O)C(O)C[SiH3] + [H] (hydrogen atom) | 97.8 |
| C-O | OC(O)[CH]C[SiH3] + [OH] (hydroxyl radical) | 97.2 |
| C-H | O[C](C[SiH3])C(O)O + [H] (hydrogen atom) | 94.2 |
| Si-H | OC(O)C(O)C[SiH2] + [H] (hydrogen atom) | 92.8 |
| C-C | O[CH]O + O[CH]C[SiH3] | 89.9 |
| C-Si | [CH2]C(O)C(O)O + [SiH3] | 87.4 |
| C-C | O[CH]C(O)O + [CH2][SiH3] | 85.4 |